# Calculated conformers of Cc1nc(B(O)O)nc(CNN)c1P(C)C (gas phase, atoms numbered as in the SMILES, hydrogens last, ±0.1 kcal/mol)

conformer: shape | energy above the lowest (kcal/mol)
1: N3-C4-B5-O6 -1°; C4-B5-O6-H20 0°; C4-B5-O7-H21 0°; N8-C9-C10-N11 109°; C9-C10-N11-N12 -54° | 0.00
2: N3-C4-B5-O6 -1°; C4-B5-O6-H20 0°; C4-B5-O7-H21 -180°; N8-C9-C10-N11 51°; C9-C10-N11-N12 -170°; hydrogen bond O6-H···N3 2.21 Å | 2.05
3: N3-C4-B5-O6 2°; C4-B5-O6-H20 -1°; C4-B5-O7-H21 1°; N8-C9-C10-N11 -35°; C9-C10-N11-N12 -68° | 3.21
4: N3-C4-B5-O6 172°; C4-B5-O6-H20 -180°; C4-B5-O7-H21 179°; N8-C9-C10-N11 -3°; C9-C10-N11-N12 72° | 7.68